**Computed bond strengths (isolated molecules, 298.15 K, ±0.4 kcal/mol)**

**N#CCCP**

bond  radicals formed    bond dissociation enthalpy (kcal/mol)
C-P   [CH2]CC#N + [PH2]  71.3
C-C   [CH2]C#N + [CH2]P  78.5
P-H   N#CCC[PH] + [H]    82.1
C-H   N#C[CH]CP + [H]    90.9
C-H   N#CC[CH]P + [H]    97.5
C-C   [C]#N + [CH2]CP    118.5

**N#CCCPCCl**

bond  radicals formed       bond dissociation enthalpy (kcal/mol)
C-P   N#CCC[PH] + [CH2]Cl   70.5
C-P   [CH2]CC#N + [PH]CCl   74.0
C-Cl  [CH2]PCCC#N + [Cl]    78.5
C-C   [CH2]C#N + [CH2]PCCl  78.9
P-H   N#CCC[P]CCl + [H]     81.8
C-H   N#C[CH]CPCCl + [H]    91.6
C-H   N#CCCP[CH]Cl + [H]    93.6
C-H   N#CC[CH]PCCl + [H]    98.0
C-C   [C]#N + [CH2]CPCCl    118.7

**N#CCP**

bond  radicals formed   bond dissociation enthalpy (kcal/mol)
C-P   [CH2]C#N + [PH2]  63.7
P-H   N#CC[PH] + [H]    82.3
C-H   N#C[CH]P + [H]    90.6
C-C   [C]#N + [CH2]P    116.0

**N#CCPCB(O)O**

bond  radicals formed        bond dissociation enthalpy (kcal/mol)
C-P   [CH2]C#N + OB(O)C[PH]  67.7
C-P   N#CC[PH] + [CH2]B(O)O  73.6
P-H   N#CC[P]CB(O)O + [H]    80.0
C-H   N#C[CH]PCB(O)O + [H]   88.6
C-H   N#CCP[CH]B(O)O + [H]   94.5
C-B   [CH2]PCC#N + O[B]O     104.0
O-H   N#CCPCB([O])O + [H]    115.7
C-C   [C]#N + [CH2]PCB(O)O   116.4
B-O   N#CCPC[B]O + [OH]      150.1